**Conformers, calculated (gas phase, atoms numbered as in the SMILES, hydrogens last, from a machine-learned potential, ±0.1 kcal/mol)**

**CS(=O)(=O)CC(=O)Nc1cccc(C(=O)O)c1**

conformer: shape | energy above the lowest (kcal/mol)
1: C1-S2-C5-C6 55°; S2-C5-C6-O7 -127°; C5-C6-N8-C9 -180°; C6-N8-C9-C10 -6°; C12-C13-C14-O15 -179°; hydrogen bond N8-H···O3 2.05 Å | 0.00
2: C1-S2-C5-C6 -55°; S2-C5-C6-O7 128°; C5-C6-N8-C9 179°; C6-N8-C9-C10 9°; C12-C13-C14-O15 -1°; hydrogen bond N8-H···O3 2.04 Å | 0.04
3: C1-S2-C5-C6 -55°; S2-C5-C6-O7 128°; C5-C6-N8-C9 179°; C6-N8-C9-C10 -171°; C12-C13-C14-O15 0°; hydrogen bond N8-H···O3 2.04 Å | 0.32
4: C1-S2-C5-C6 -55°; S2-C5-C6-O7 128°; C5-C6-N8-C9 178°; C6-N8-C9-C10 -172°; C12-C13-C14-O15 179°; hydrogen bond N8-H···O4 2.04 Å | 0.65
5: C1-S2-C5-C6 179°; S2-C5-C6-O7 137°; C5-C6-N8-C9 -178°; C6-N8-C9-C10 -1°; C12-C13-C14-O15 179°; hydrogen bond N8-H···O4 2.01 Å | 1.73

**CS(=O)(=O)CC(=O)Nc1cccc(Cl)c1**

1: C1-S2-C5-C6 -56°; S2-C5-C6-O7 129°; C5-C6-N8-C9 180°; C6-N8-C9-C10 -172°; hydrogen bond N8-H···O4 2.03 Å | 0.00
2: C1-S2-C5-C6 -180°; S2-C5-C6-O7 137°; C5-C6-N8-C9 179°; C6-N8-C9-C10 -174°; hydrogen bond N8-H···O4 2.01 Å | 1.80
3: C1-S2-C5-C6 -179°; S2-C5-C6-O7 -138°; C5-C6-N8-C9 179°; C6-N8-C9-C10 -1°; hydrogen bond N8-H···O4 2.00 Å | 1.86

**CS(=O)(=O)CC(=O)Nc1cccc(F)c1**

1: C1-S2-C5-C6 -55°; S2-C5-C6-O7 129°; C5-C6-N8-C9 178°; C6-N8-C9-C10 -172°; hydrogen bond N8-H···O3 2.03 Å | 0.00
2: C1-S2-C5-C6 57°; S2-C5-C6-O7 -131°; C5-C6-N8-C9 -179°; C6-N8-C9-C10 -11°; hydrogen bond N8-H···O4 2.01 Å | 0.35
3: C1-S2-C5-C6 -179°; S2-C5-C6-O7 -138°; C5-C6-N8-C9 179°; C6-N8-C9-C10 175°; hydrogen bond N8-H···O4 2.01 Å | 1.80
4: C1-S2-C5-C6 180°; S2-C5-C6-O7 -138°; C5-C6-N8-C9 -180°; C6-N8-C9-C10 -6°; hydrogen bond N8-H···O3 2.01 Å | 2.13